Conformers, computed (isolated molecules, atoms numbered as in the SMILES, hydrogens last, ±0.1 kcal/mol)

**O=C(Nc1ccc(OC(F)(F)F)cc1)c1ccccc1**

conformer: shape, ΔE (kcal/mol)
1: O1-C2-N3-C4 1°; C2-N3-C4-C5 5°; C6-C7-O8-C9 91°; C7-O8-C9-F10 180°; O1-C2-C15-C16 24°, 0.00
2: O1-C2-N3-C4 0°; C2-N3-C4-C5 -169°; C6-C7-O8-C9 90°; C7-O8-C9-F10 60°; O1-C2-C15-C16 25°, 0.02
3: O1-C2-N3-C4 -1°; C2-N3-C4-C5 171°; C6-C7-O8-C9 10°; C7-O8-C9-F10 175°; O1-C2-C15-C16 153°, 0.75
4: O1-C2-N3-C4 -2°; C2-N3-C4-C5 171°; C6-C7-O8-C9 171°; C7-O8-C9-F10 -176°; O1-C2-C15-C16 -26°, 0.78
5: O1-C2-N3-C4 159°; C2-N3-C4-C5 -33°; C6-C7-O8-C9 93°; C7-O8-C9-F10 -180°; O1-C2-C15-C16 -36°, 3.37

**O=C(Nc1ccc([N+](=O)[O-])cc1)Nc1ccsc1**

1: O1-C2-N3-C4 0°; C2-N3-C4-C5 171°; C6-C7-N8-O9 178°; O1-C2-N13-C14 -177°; C2-N13-C14-C15 122°, 0.00
2: O1-C2-N3-C4 -3°; C2-N3-C4-C5 -5°; C6-C7-N8-O9 -180°; O1-C2-N13-C14 171°; C2-N13-C14-C15 -62°, 0.04
3: O1-C2-N3-C4 1°; C2-N3-C4-C5 -169°; C6-C7-N8-O9 0°; O1-C2-N13-C14 0°; C2-N13-C14-C15 -175°, 0.42
4: O1-C2-N3-C4 173°; C2-N3-C4-C5 144°; C6-C7-N8-O9 1°; O1-C2-N13-C14 -2°; C2-N13-C14-C15 178°, 1.41
5: O1-C2-N3-C4 -1°; C2-N3-C4-C5 10°; C6-C7-N8-O9 0°; O1-C2-N13-C14 -1°; C2-N13-C14-C15 12°, 1.42

**O=C(Nc1ccc([N+](=O)[O-])s1)c1cccc2ccccc12**

1: O1-C2-N3-C4 -1°; C2-N3-C4-C5 179°; C6-C7-N8-O9 1°; O1-C2-C12-C13 137°, 0.00
2: O1-C2-N3-C4 -2°; C2-N3-C4-C5 -179°; C6-C7-N8-O9 -180°; O1-C2-C12-C13 -43°, 0.64
3: O1-C2-N3-C4 3°; C2-N3-C4-C5 2°; C6-C7-N8-O9 -180°; O1-C2-C12-C13 -134°, 1.91
4: O1-C2-N3-C4 -1°; C2-N3-C4-C5 -4°; C6-C7-N8-O9 0°; O1-C2-C12-C13 -45°, 2.50